Conformers, computed (gas phase, atoms numbered as in the SMILES, hydrogens last, ±0.4 kJ/mol)

C#CNc1nnnn1[C@@](C)(C#N)c1ccc(C(C)=O)s1

{"conformer": "1", "shape": "C2-N3-C4-N5 3°; N7-N8-C9-C10 -11°; N8-C9-C13-C14 -126°; C15-C16-C17-C18 0°", "energy_above_the_lowest_kj_per_mol": 0.00}
{"conformer": "2", "shape": "C2-N3-C4-N5 1°; N7-N8-C9-C10 25°; N8-C9-C13-C14 29°; C15-C16-C17-C18 0°", "energy_above_the_lowest_kj_per_mol": 0.80}
{"conformer": "3", "shape": "C2-N3-C4-N5 140°; N7-N8-C9-C10 20°; N8-C9-C13-C14 30°; C15-C16-C17-C18 2°", "energy_above_the_lowest_kj_per_mol": 2.06}
{"conformer": "4", "shape": "C2-N3-C4-N5 138°; N7-N8-C9-C10 18°; N8-C9-C13-C14 -151°; C15-C16-C17-C18 1°", "energy_above_the_lowest_kj_per_mol": 3.44}
{"conformer": "5", "shape": "C2-N3-C4-N5 -131°; N7-N8-C9-C10 -9°; N8-C9-C13-C14 -126°; C15-C16-C17-C18 179°", "energy_above_the_lowest_kj_per_mol": 4.82}

C#CNc1noc(Cl)n1

{"conformer": "1", "shape": "C2-N3-C4-N5 1°", "energy_above_the_lowest_kj_per_mol": 0.00}
{"conformer": "2", "shape": "C2-N3-C4-N5 179°", "energy_above_the_lowest_kj_per_mol": 3.07}